Calculated reaction energies (isolated molecules, 298.15 K, ±3 kJ/mol)

reaction	type	reaction enthalpy (kJ/mol)
CN(C)CC(N)CS(C)(=O)=O + methane, C = CC(N)CS(C)(=O)=O + trimethylamine, CN(C)C	exchange of groups with methane	12
CN(C)CC(N)C[N+](=O)[O-] + methane, C = CC(N)CN(C)C + nitromethane, C[N+](=O)[O-]	exchange of groups with methane	19
CN(C)CC(N)Cc1ccccc1 + chlorine, ClCl = CN(C)CC(N)Cc1ccc(Cl)cc1 + hydrogen chloride, Cl	chlorination of the aromatic ring	-124